Conformers (calculated, gas phase, atoms numbered as in the SMILES, hydrogens last, ±0.004 eV)

**FC(F)/C=C\S**

{"conformer": "1", "shape": "F1-C2-C4-C5 122°; C4-C5-S6-H10 -180°", "energy_above_the_lowest_ev": 0.000}
{"conformer": "2", "shape": "F1-C2-C4-C5 71°; C4-C5-S6-H10 -18°", "energy_above_the_lowest_ev": 0.005}

**OCC/C=C/S**

{"conformer": "1", "shape": "H7-O1-C2-C3 -51°; O1-C2-C3-C4 63°; C2-C3-C4-C5 -108°; C4-C5-S6-H14 -1°", "energy_above_the_lowest_ev": 0.000}
{"conformer": "2", "shape": "H7-O1-C2-C3 -54°; O1-C2-C3-C4 64°; C2-C3-C4-C5 -105°; C4-C5-S6-H14 172°", "energy_above_the_lowest_ev": 0.009}
{"conformer": "3", "shape": "H7-O1-C2-C3 176°; O1-C2-C3-C4 -63°; C2-C3-C4-C5 -120°; C4-C5-S6-H14 0°", "energy_above_the_lowest_ev": 0.051}
{"conformer": "4", "shape": "H7-O1-C2-C3 -179°; O1-C2-C3-C4 -175°; C2-C3-C4-C5 -115°; C4-C5-S6-H14 0°", "energy_above_the_lowest_ev": 0.061}
{"conformer": "5", "shape": "H7-O1-C2-C3 74°; O1-C2-C3-C4 -61°; C2-C3-C4-C5 -110°; C4-C5-S6-H14 -1°", "energy_above_the_lowest_ev": 0.065}

**S/C=C/Cc1ccccc1**

{"conformer": "1", "shape": "H11-S1-C2-C3 0°; C2-C3-C4-C5 0°; C3-C4-C5-C6 89°", "energy_above_the_lowest_ev": 0.000}
{"conformer": "2", "shape": "H11-S1-C2-C3 1°; C2-C3-C4-C5 -118°; C3-C4-C5-C6 52°", "energy_above_the_lowest_ev": 0.007}
{"conformer": "3", "shape": "H11-S1-C2-C3 -176°; C2-C3-C4-C5 -1°; C3-C4-C5-C6 -89°", "energy_above_the_lowest_ev": 0.007}
{"conformer": "4", "shape": "H11-S1-C2-C3 -151°; C2-C3-C4-C5 -121°; C3-C4-C5-C6 -135°", "energy_above_the_lowest_ev": 0.015}
{"conformer": "5", "shape": "H11-S1-C2-C3 -178°; C2-C3-C4-C5 118°; C3-C4-C5-C6 -60°", "energy_above_the_lowest_ev": 0.024}